Relaxed molecules: calculated positions (Å); atoms in no particular order

24
C6H15OPS
S -1.259 0.742 -0.323
H 0.642 -3.589 2.164
C -0.147 -2.598 -0.618
H 0.845 1.281 0.672
C -0.013 1.877 0.355
H -0.446 3.449 -1.069
C 0.421 2.918 -0.669
H -2.099 -1.148 0.818
H -0.175 -1.967 -1.504
H -1.255 -0.065 1.930
C -1.201 -0.540 0.948
H 1.033 3.654 -0.141
H 1.722 3.180 -2.354
H 2.031 1.711 -1.429
H -1.122 -3.071 -0.483
H 0.006 0.962 -2.353
C -0.081 -2.774 2.177
C 1.240 2.360 -1.824
O 0.469 1.680 -2.797
H -0.446 2.357 1.233
P 0.322 -1.583 0.836
H -0.008 -2.278 3.144
H 0.604 -3.371 -0.775
H -1.083 -3.190 2.063

Bonds of each atom but hydrogen, with their lengths:
S1: C5 1.817, C11 1.806
C3: H9 1.088, H15 1.092, P21 1.834, H23 1.089
C5: S1 1.817, H4 1.092, C7 1.523, H20 1.090
C7: C5 1.523, H6 1.093, H12 1.093, C18 1.522
C11: S1 1.806, H8 1.092, H10 1.092, P21 1.849
C17: H2 1.090, P21 1.838, H22 1.089, H24 1.091
C18: C7 1.522, H13 1.089, H14 1.097, O19 1.415
O19: H16 0.963, C18 1.415
P21: C3 1.834, C11 1.849, C17 1.838

SMILES: CP(C)CSCCCO

Atoms in the order of the SMILES: C3, P21, C17, C11, S1, C5, C7, C18, O19

22
C6H11N3O2
H 1.508 2.212 0.701
C 1.823 -0.871 1.114
N 0.715 2.356 0.091
H -0.878 0.562 0.342
H 0.792 -0.348 -1.908
H 0.865 -0.978 1.605
H 0.615 3.349 -0.056
H -0.657 -2.001 -1.091
C -2.236 -1.739 0.231
H 0.104 1.967 -1.851
O -2.522 0.185 1.427
C 1.922 -0.355 -0.109
C -1.122 -1.298 -0.410
C 0.764 0.150 -0.934
N -0.522 -0.107 -0.329
H 1.856 1.844 -1.663
H 2.897 -0.260 -0.577
C 0.896 1.654 -1.172
O -3.929 -1.448 1.703
H -2.655 -2.714 0.066
H 2.701 -1.200 1.649
N -2.938 -0.956 1.173

Bonds of each atom but hydrogen, with their lengths:
C2: H6 1.082, C12 1.331, H21 1.080
N3: H1 1.011, H7 1.009, C18 1.456
C9: C13 1.359, H20 1.074, N22 1.412
O11: N22 1.241
C12: C2 1.331, C14 1.509, H17 1.086
C13: H8 1.084, C9 1.359, N15 1.336
C14: H5 1.094, C12 1.509, N15 1.444, C18 1.528
N15: H4 1.012, C13 1.336, C14 1.444
C18: N3 1.456, H10 1.089, C14 1.528, H16 1.095
O19: N22 1.227
N22: C9 1.412, O11 1.241, O19 1.227

Double bonds: C2=C12, C9=C13, O19=N22

SMILES: C=C[C@H](CN)N/C=C\[N+](=O)[O-]

Atoms in the order of the SMILES: C2, C12, C14, C18, N3, N15, C13, C9, N22, O19, O11

6
C2BrClO2
O -0.331 -1.142 1.273
Br -1.794 1.146 0.844
O 0.376 1.106 -1.283
C 0.484 0.145 -0.602
C -0.443 -0.183 0.593
Cl 1.709 -1.072 -0.826

Bonds of each atom but hydrogen, with their lengths:
O1: C5 1.181
Br2: C5 1.912
O3: C4 1.183
C4: O3 1.183, C5 1.548, Cl6 1.741
C5: O1 1.181, Br2 1.912, C4 1.548
Cl6: C4 1.741

Double bonds: O1=C5, O3=C4

SMILES: O=C(Cl)C(=O)Br

Atoms in the order of the SMILES: O3, C4, Cl6, C5, O1, Br2

18
C4H11BOS
S -1.353 -0.123 -0.919
C 0.363 0.353 -0.647
H 1.872 -2.341 0.806
H 1.675 -0.210 2.720
H 0.923 0.031 -1.530
H 0.271 -2.389 1.487
H 1.811 1.251 1.712
H 0.473 -2.473 -0.270
C 1.205 0.370 1.928
C 0.844 -2.004 0.639
H -1.201 1.166 -2.925
H 0.405 1.439 -0.551
H -2.858 1.091 -2.264
H -1.652 2.161 -1.497
B 0.826 -0.440 0.652
C -1.807 1.219 -2.021
O -2.046 0.144 0.370
H 0.250 0.753 2.310

Bonds of each atom but hydrogen, with their lengths:
S1: C2 1.801, C16 1.795, O17 1.488
C2: S1 1.801, H5 1.094, H12 1.091, B15 1.591
C9: H4 1.088, H7 1.091, B15 1.558, H18 1.098
C10: H3 1.095, H6 1.093, H8 1.088, B15 1.564
B15: C2 1.591, C9 1.558, C10 1.564
C16: S1 1.795, H11 1.090, H13 1.086, H14 1.089
O17: S1 1.488

Double bond: S1=O17

SMILES: CB(C)C[S@](C)=O

Atoms in the order of the SMILES: C9, B15, C10, C2, S1, C16, O17

27
C10H16Si
C -0.295 -2.198 -0.207
C -1.743 -4.614 -2.510
H 0.670 2.212 3.030
H -1.354 3.120 0.840
C 2.133 1.862 -0.689
H 1.142 -0.716 -0.875
C 1.451 2.243 2.269
H -1.828 -5.502 -3.084
H -0.097 4.134 0.134
H -1.928 -1.504 -1.526
H 2.904 1.127 -0.451
H 1.758 1.646 -1.690
C -1.529 -2.402 -1.077
Si 0.761 1.850 0.577
C 0.327 -0.853 -0.169
H -0.935 2.943 -0.864
H 1.894 3.240 2.287
C -0.526 3.130 0.130
H -2.128 -1.676 0.928
H 2.610 2.843 -0.719
C -0.036 0.169 0.618
C -1.651 -3.600 -1.862
H 0.400 -3.026 -0.248
H 2.223 1.527 2.554
H -0.846 -0.010 1.325
C -1.614 -2.483 0.429
H -1.764 -3.462 0.855

Bonds of each atom but hydrogen, with their lengths:
C1: C13 1.524, C15 1.482, H23 1.082, C26 1.492
C2: H8 1.061, C22 1.207
C5: H11 1.091, H12 1.091, Si14 1.867, H20 1.091
C7: H3 1.091, Si14 1.869, H17 1.091, H24 1.091
C13: C1 1.524, H10 1.080, C22 1.437, C26 1.511
Si14: C5 1.867, C7 1.869, C18 1.869, C21 1.861
C15: C1 1.482, H6 1.087, C21 1.340
C18: H4 1.091, H9 1.092, Si14 1.869, H16 1.091
C21: Si14 1.861, C15 1.340, H25 1.090
C22: C2 1.207, C13 1.437
C26: C1 1.492, C13 1.511, H19 1.079, H27 1.078

Double bond: C15=C21
Triple bond: C2#C22

SMILES: C#C[C@H]1C[C@@H]1/C=C/[Si](C)(C)C

Atoms in the order of the SMILES: C2, C22, C13, C26, C1, C15, C21, Si14, C7, C5, C18

27
C9H15NO2
H -0.531 -3.096 -1.815
C 1.028 -1.625 2.608
C -0.131 -2.083 -1.804
H -2.190 -1.316 -1.231
H 0.254 -1.841 -2.791
H -0.944 -0.084 -1.531
H -0.882 1.677 1.852
H -0.910 -2.190 0.688
C -1.127 -1.091 -1.164
H 1.126 4.097 -0.879
C 0.804 -1.861 -0.598
H 1.189 -1.682 3.680
N 0.396 -0.352 2.299
H 0.104 3.475 -2.184
H 1.333 -2.721 -0.195
H -0.442 4.880 -1.224
H -1.875 1.023 0.550
C -0.060 1.901 -0.083
H 1.504 -1.047 -0.780
C 0.100 3.942 -1.202
C -0.243 -0.240 1.201
C -0.852 1.109 0.925
H 0.445 -2.492 2.291
H 2.001 -1.677 2.118
O -0.598 3.117 -0.262
O 0.923 1.518 -0.665
C -0.427 -1.342 0.192

Bonds of each atom but hydrogen, with their lengths:
C2: H12 1.086, N13 1.454, H23 1.092, H24 1.091
C3: H1 1.089, H5 1.087, C9 1.545, C11 1.542
C9: C3 1.545, H4 1.089, H6 1.087, C27 1.547
C11: C3 1.542, H15 1.087, H19 1.089, C27 1.552
N13: C2 1.454, C21 1.275
C18: C22 1.507, O25 1.342, O26 1.205
C20: H10 1.087, H14 1.087, H16 1.084, O25 1.432
C21: N13 1.275, C22 1.506, C27 1.505
C22: H7 1.088, H17 1.093, C18 1.507, C21 1.506
O25: C18 1.342, C20 1.432
O26: C18 1.205
C27: H8 1.095, C9 1.547, C11 1.552, C21 1.505

Double bonds: N13=C21, C18=O26

SMILES: C/N=C(/CC(=O)OC)C1CCC1

Atoms in the order of the SMILES: C2, N13, C21, C22, C18, O26, O25, C20, C27, C9, C3, C11

29
C11H14O3S
C -2.062 0.081 3.227
C 1.098 -1.264 -0.078
S 1.319 2.022 -0.267
C 1.251 -2.538 -0.611
H -1.507 -0.830 3.455
H 2.458 2.542 -2.204
H 2.041 -3.178 -0.245
C -0.106 0.963 0.009
O -2.635 0.381 0.933
H 0.734 2.226 -2.539
H -0.351 2.013 1.885
O 0.906 3.368 0.017
C -0.769 -0.882 -1.549
H -1.570 -0.243 -1.896
C -0.614 -2.157 -2.080
C 0.086 -0.423 -0.549
C -0.400 0.988 1.504
H 1.779 -0.910 0.683
H 0.340 0.411 2.058
H -1.287 -2.502 -2.853
C -1.794 0.467 1.799
C 0.397 -2.988 -1.614
H -0.923 1.458 -0.516
O 2.449 1.471 0.428
H 1.859 0.858 -2.245
H 0.518 -3.980 -2.025
H -3.124 -0.093 3.372
H -1.707 0.855 3.907
C 1.614 1.887 -2.002

Bonds of each atom but hydrogen, with their lengths:
C1: H5 1.091, C21 1.503, H27 1.086, H28 1.090
C2: C4 1.389, C16 1.398, H18 1.081
S3: C8 1.797, O12 1.436, O24 1.436, C29 1.765
C4: C2 1.389, H7 1.081, C22 1.392
C8: S3 1.797, C16 1.506, C17 1.524, H23 1.090
O9: C21 1.210
O12: S3 1.436
C13: H14 1.082, C15 1.390, C16 1.393
C15: C13 1.390, H20 1.081, C22 1.389
C16: C2 1.398, C8 1.506, C13 1.393
C17: C8 1.524, H11 1.095, H19 1.090, C21 1.517
C21: C1 1.503, O9 1.210, C17 1.517
C22: C4 1.392, C15 1.389, H26 1.081
O24: S3 1.436
C29: S3 1.765, H6 1.087, H10 1.085, H25 1.085

Double bonds: S3=O12, S3=O24, O9=C21
Aromatic bonds: C2:C4, C2:C16, C4:C22, C13:C15, C13:C16, C15:C22

SMILES: CC(=O)C[C@H](c1ccccc1)S(C)(=O)=O

Atoms in the order of the SMILES: C1, C21, O9, C17, C8, C16, C13, C15, C22, C4, C2, S3, C29, O12, O24

29
C12H15OP
C 0.799 1.850 0.445
H -1.476 1.226 -0.634
C -0.372 -1.723 -2.055
H 0.938 1.671 4.599
C -3.012 -1.687 -2.930
C -0.739 0.467 -0.876
C 1.602 -0.430 2.512
C -0.860 -2.758 -2.836
H 2.455 3.004 1.100
H -0.211 -3.581 -3.103
H 2.198 -1.034 1.828
H 2.917 1.454 0.369
C 2.186 1.952 1.007
C -2.181 -2.745 -3.277
H -3.168 0.176 -1.874
H 1.300 -0.041 -0.574
O -0.048 2.690 0.697
H -2.558 -3.555 -3.886
C 1.006 2.085 3.592
C -2.522 -0.649 -2.146
H 0.046 1.978 3.089
P 2.369 1.229 2.717
H -4.039 -1.668 -3.269
C -1.198 -0.649 -1.698
H 1.612 -0.923 3.483
C 0.495 0.657 -0.384
H 0.655 -1.750 -1.719
H 1.237 3.146 3.675
H 0.573 -0.390 2.151

Bonds of each atom but hydrogen, with their lengths:
C1: C13 1.500, O17 1.219, C26 1.484
C3: C8 1.385, C24 1.401, H27 1.081
C5: C14 1.389, C20 1.390, H23 1.082
C6: H2 1.085, C24 1.460, C26 1.342
C7: H11 1.090, P22 1.839, H25 1.089, H29 1.091
C8: C3 1.385, H10 1.082, C14 1.393
C13: C1 1.500, H9 1.090, H12 1.091, P22 1.866
C14: C5 1.389, C8 1.393, H18 1.081
O17: C1 1.219
C19: H4 1.091, H21 1.089, P22 1.832, H28 1.089
C20: C5 1.390, H15 1.083, C24 1.398
P22: C7 1.839, C13 1.866, C19 1.832
C24: C3 1.401, C6 1.460, C20 1.398
C26: C1 1.484, C6 1.342, H16 1.082

Double bonds: C1=O17, C6=C26
Aromatic bonds: C3:C8, C3:C24, C5:C14, C5:C20, C8:C14, C20:C24

SMILES: CP(C)CC(=O)/C=C/c1ccccc1

Atoms in the order of the SMILES: C7, P22, C19, C13, C1, O17, C26, C6, C24, C20, C5, C14, C8, C3